Calculated bonds broken and formed (isolated molecules, 298.15 K, bond dissociation enthalpies in kcal/mol, ±0.5 kcal/mol):

COC(O)C(=O)OCSC + [H][H] → CSCOC=O + COCO; broken C-C in COC(O)C(=O)OCSC 88.3, H-H in [H][H] 104.1; formed C-H in CSCOC=O 98.2, C-H in COCO 96.2; ΔH 192.4 - 194.4 = -2.0 kcal/mol

COC(O)C(=O)OCc1ccccc1 + [H][H] → CO + O=C(CO)OCc1ccccc1; broken O-C in COC(O)C(=O)OCc1ccccc1 75.9, H-H in [H][H] 104.1; formed O-H in CO 104.7, C-H in O=C(CO)OCc1ccccc1 84.8; ΔH 180.0 - 189.5 = -9.5 kcal/mol

COCOC(=O)C(O)C(C)(C)C + [H][H] → COCOC(=O)C(O)C(C)C + C; broken C-C in COCOC(=O)C(O)C(C)(C)C 86.8, H-H in [H][H] 104.1; formed C-H in COCOC(=O)C(O)C(C)C 98.4, C-H in C 104.7; ΔH 190.9 - 203.1 = -12.2 kcal/mol

COCOC(=O)C(O)F + O → OO + COCOC(=O)CF; broken O-C in COCOC(=O)C(O)F 98.1, O-H in O 118.6; formed O-O in OO 50.1, C-H in COCOC(=O)CF 93.8; ΔH 216.7 - 143.9 = 72.8 kcal/mol